# Calculated bond lengths and angles (isolated molecules, atoms numbered as in the SMILES, hydrogens last)

## COOc1ccc(Br)cc1

bond	length (Å)
C1-O2	1.418
O2-O3	1.441
O3-C4	1.374
C4:C5	1.387
C5:C6	1.393
C6:C7	1.385
C7-Br8	1.889
C7:C9	1.391
C9:C10	1.386
C10:C4	1.393

angle	value (degrees)
C1-O2-O3	105.4
O2-O3-C4	110.4
O3-C4-C5	124.4
O3-C4-C10	114.5
C5-C4-C10	121.1
C4-C5-C6	119.0
C5-C6-C7	120.0
C6-C7-Br8	119.7
C6-C7-C9	120.9
Br8-C7-C9	119.5
C7-C9-C10	119.4
C9-C10-C4	119.6

## COOc1ccc(C(=O)OC)cc1

bond	length (Å)
C1-O2	1.418
O2-O3	1.441
O3-C4	1.370
C4:C5	1.395
C5:C6	1.383
C6:C7	1.397
C7-C8	1.481
C8=O9	1.207
C8-O10	1.344
O10-C11	1.430
C7:C12	1.391
C12:C13	1.389
C13:C4	1.389

angle	value (degrees)
C1-O2-O3	105.5
O2-O3-C4	110.7
O3-C4-C5	114.2
O3-C4-C13	124.4
C5-C4-C13	121.3
C4-C5-C6	119.3
C5-C6-C7	120.3
C6-C7-C8	122.4
C6-C7-C12	119.5
C8-C7-C12	118.2
C7-C8-O9	124.5
C7-C8-O10	112.5
O9-C8-O10	123.0
C8-O10-C11	114.2

## COP(=O)(OC)Oc1ccc(O)cc1

bond	length (Å)
C1-O2	1.435
O2-P3	1.569
P3=O4	1.458
P3-O5	1.567
O5-C6	1.435
P3-O7	1.582
O7-C8	1.396
C8:C9	1.387
C9:C10	1.387
C10:C11	1.391
C11-O12	1.365
C11:C13	1.390
C13:C14	1.392
C14:C8	1.385

angle	value (degrees)
C1-O2-P3	118.3
O2-P3-O4	115.4
O2-P3-O5	103.4
O2-P3-O7	101.5
O4-P3-O5	116.1
O4-P3-O7	116.2
O5-P3-O7	102.1
P3-O5-C6	118.8
P3-O7-C8	120.9
O7-C8-C9	117.4
O7-C8-C14	121.3
C9-C8-C14	121.3
C8-C9-C10	119.6
C9-C10-C11	119.7

## COP(=O)(OC)Oc1ccc(SC)cc1

bond	length (Å)
C1-O2	1.436
O2-P3	1.566
P3=O4	1.458
P3-O5	1.569
O5-C6	1.435
P3-O7	1.583
O7-C8	1.393
C8:C9	1.382
C9:C10	1.392
C10:C11	1.393
C11-S12	1.759
S12-C13	1.795
C11:C14	1.399
C14:C15	1.386
C15:C8	1.390

angle	value (degrees)
C1-O2-P3	118.6
O2-P3-O4	116.1
O2-P3-O5	103.3
O2-P3-O7	102.3
O4-P3-O5	115.5
O4-P3-O7	116.2
O5-P3-O7	101.3
P3-O5-C6	118.1
P3-O7-C8	121.6
O7-C8-C9	117.4
O7-C8-C15	121.4
C9-C8-C15	121.1
C8-C9-C10	119.7
C9-C10-C11	120.2

## COc1ccc(-c2ccc(CF)cc2)cc1

bond	length (Å)
C1-O2	1.414
O2-C3	1.359
C3:C4	1.396
C4:C5	1.383
C5:C6	1.401
C6-C7	1.477
C7:C8	1.398
C8:C9	1.388
C9:C10	1.393
C10-C11	1.494
C11-F12	1.395
C10:C13	1.393
C13:C14	1.388
C6:C15	1.392
C15:C16	1.393
C16:C3	1.391
C14:C7	1.398

angle	value (degrees)
C1-O2-C3	116.9
O2-C3-C4	115.9
O2-C3-C16	124.5
C4-C3-C16	119.6
C3-C4-C5	120.1
C4-C5-C6	121.2
C5-C6-C7	121.1
C5-C6-C15	117.8
C7-C6-C15	121.1
C6-C7-C8	121.0
C6-C7-C14	120.7
C8-C7-C14	118.3
C7-C8-C9	120.8
C8-C9-C10	120.7

## COc1ccc(-c2ccc(CN)cc2)cc1

bond	length (Å)
C1-O2	1.414
O2-C3	1.359
C3:C4	1.391
C4:C5	1.394
C5:C6	1.392
C6-C7	1.477
C7:C8	1.397
C8:C9	1.389
C9:C10	1.394
C10-C11	1.507
C11-N12	1.466
C10:C13	1.394
C13:C14	1.389
C6:C15	1.401
C15:C16	1.382
C16:C3	1.396
C14:C7	1.398

angle	value (degrees)
C1-O2-C3	116.9
O2-C3-C4	124.6
O2-C3-C16	115.8
C4-C3-C16	119.6
C3-C4-C5	119.5
C4-C5-C6	121.7
C5-C6-C7	121.2
C5-C6-C15	117.8
C7-C6-C15	121.0
C6-C7-C8	121.0
C6-C7-C14	120.9
C8-C7-C14	118.1
C7-C8-C9	120.8
C8-C9-C10	121.1